Computed bonds broken and formed (gas phase, 298.15 K, bond dissociation enthalpies in kJ/mol, machine-learned potential, ±3 kJ/mol)

CC(C)C1CCCCC1Cc1ccccc1 + OO → CC(C)O + OC1CCCCC1Cc1ccccc1: ΔH -238 kJ/mol
  broken: C-C in CC(C)C1CCCCC1Cc1ccccc1 353, O-O in OO 210
  formed: C-O in CC(C)O 399, C-O in OC1CCCCC1Cc1ccccc1 402

O=[N+]([O-])c1ccc(-c2cnc[nH]2)cc1 + ClCl → O=[N+]([O-])c1ccc(-c2cnc(Cl)[nH]2)cc1 + Cl: ΔH -113 kJ/mol
  broken: C-H in O=[N+]([O-])c1ccc(-c2cnc[nH]2)cc1 490, Cl-Cl in ClCl 242
  formed: C-Cl in O=[N+]([O-])c1ccc(-c2cnc(Cl)[nH]2)cc1 414, H-Cl in Cl 431